Distorted molecules: calculated positions (Å) and forces (kJ/mol/Å, ±0.9); atoms in the order of the SMILES, hydrogens last

C=C/C=C(\F)C(=O)CC#N

Energy above the relaxed shape: 808.9 kJ/mol

{"atoms": ["C", "C", "C", "C", "F", "C", "O", "C", "C", "N", "H", "H", "H", "H", "H", "H"],
 "positions": [[1.468, 3.003, 1.361], [0.892, 2.108, 0.23], [0.648, 1.045, 0.803], [0.151, 0.115, -0.363], [-0.305, 0.382, -1.641], [-0.518, -1.367, -0.153], [-0.389, -1.708, 1.016], [-0.973, -2.011, -1.214], [-1.494, -3.282, -0.933], [-1.823, -4.52, -0.718], [1.74, 4.045, 1.288], [1.463, 2.455, 2.55], [0.79, 2.692, -0.572], [0.385, 0.599, 1.524], [-0.283, -2.016, -2.056], [-1.699, -1.346, -1.695]],
 "forces": [[-134.8, -286.8, 84.3], [541.3, 1144.7, 644.5], [-240.0, -661.9, -1400.4], [-220.0, -313.8, 156.8], [136.7, 194.5, 47.2], [594.8, 694.6, 796.3], [-93.1, -103.2, -69.8], [-257.0, -142.2, -606.5], [-317.4, -1173.0, 171.1], [240.3, 957.4, -163.0], [-0.5, 4.6, -5.5], [21.0, 179.8, -370.1], [-54.7, 63.3, -370.0], [-219.0, -507.3, 1052.6], [57.1, -31.3, 17.6], [-54.4, -19.9, 14.9]]}

Bond to hydrogen, length, relaxed length, force on H away from its neighbour:
C1–H11 1.079 1.079 4.7
C1–H12 1.309 1.082 -411.5
C2–H13 0.997 1.081 340.2
C3–H14 0.888 1.082 1174.8
C8–H15 1.089 1.091 22.7
C8–H16 1.096 1.090 17.4

C=C[C@@H](CC)C[C@@H](C=C)[N+](=O)[O-]

Energy above the relaxed shape: 1023.0 kJ/mol

{"atoms": ["C", "C", "C", "C", "C", "C", "C", "C", "C", "N", "O", "O", "H", "H", "H", "H", "H", "H", "H", "H", "H", "H", "H", "H", "H", "H", "H"],
 "positions": [[0.069, -0.75, -2.294], [-0.549, -0.774, -1.243], [-0.928, 0.156, -0.151], [-2.12, 0.816, -0.135], [-2.805, 1.394, -1.538], [-0.365, -0.226, 1.035], [1.391, -0.832, 1.043], [2.394, 0.467, 1.004], [3.075, 0.497, -0.165], [1.657, -1.388, 2.314], [1.855, -2.499, 2.405], [1.713, -0.759, 3.571], [0.16, -1.639, -3.221], [0.707, 0.227, -2.384], [-1.305, -1.799, -1.086], [-0.177, 1.061, -0.435], [-2.963, -0.131, 0.249], [-1.966, 1.447, 0.628], [-2.744, 0.918, -2.314], [-1.889, 2.376, -1.457], [-3.808, 1.787, -1.081], [-0.997, -1.346, 1.598], [-0.257, 0.322, 1.975], [1.477, -1.528, 0.284], [1.993, 1.244, 1.69], [3.769, 1.421, -0.122], [3.188, -0.277, -0.862]],
 "forces": [[616.4, 80.2, -873.8], [-862.5, -524.6, 646.1], [756.2, 230.4, -578.6], [-858.8, -442.0, -281.7], [241.2, 877.4, 1326.2], [310.4, -682.7, 774.5], [-192.4, 618.2, 89.8], [-356.6, -288.5, -223.2], [171.4, 404.4, 324.9], [-82.4, 486.8, 655.5], [118.6, -753.2, -112.7], [-72.2, 46.9, -480.6], [-33.0, 274.1, 307.5], [-84.2, -176.4, -65.8], [196.2, 227.2, -31.1], [-79.4, -97.9, 21.6], [185.0, 258.7, -56.3], [-93.0, 297.8, 236.7], [46.7, -520.8, -788.6], [-301.3, -212.8, -135.2], [175.6, -59.0, -175.1], [161.3, 282.1, -181.2], [-64.0, 85.3, -61.9], [55.2, -135.5, -114.5], [132.8, -40.6, -45.8], [-93.0, -151.3, -115.2], [6.1, -84.1, -61.5]]}

Bond to hydrogen, length, relaxed length, force on H away from its neighbour:
C1–H13 1.288 1.080 -413.0
C1–H14 1.170 1.083 -188.1
C2–H15 1.283 1.087 -300.9
C3–H16 1.210 1.093 -127.6
C4–H17 1.325 1.094 -319.0
C4–H18 1.002 1.092 353.5
C5–H19 0.912 1.090 945.5
C5–H20 1.345 1.091 -368.6
C5–H21 1.170 1.089 -238.7
C6–H22 1.404 1.094 -370.3
C6–H23 1.093 1.090 -16.8
C7–H24 1.033 1.086 180.0
C8–H25 1.111 1.082 -104.6
C9–H26 1.156 1.080 -181.0
C9–H27 1.048 1.082 103.7